# Geometry (computed, isolated molecules, Å, at the energy minimum)

## C=CCC/C(=N\CC(C)=O)OC, C9H15NO2

Rotational constants (GHz): 0.969, 0.648, 0.427

27
C=CCC/C(=N\CC(C)=O)OC
C 2.728 1.118 -3.034
C 2.313 0.642 -1.861
C 1.015 1.004 -1.213
C 0.100 -0.221 -1.088
C -1.187 0.099 -0.384
N -1.691 -0.398 0.671
C -0.958 -1.392 1.405
C 0.210 -0.838 2.209
C 0.712 -1.727 3.317
O 0.706 0.237 1.965
O -1.856 1.053 -1.059
C -3.096 1.466 -0.488
H 3.674 0.819 -3.462
H 2.130 1.826 -3.592
H 2.940 -0.066 -1.327
H 0.510 1.774 -1.795
H 1.193 1.399 -0.212
H 0.624 -1.017 -0.562
H -0.145 -0.586 -2.087
H -1.637 -1.888 2.100
H -0.540 -2.189 0.775
H 1.680 -1.378 3.662
H 0.001 -1.696 4.143
H 0.778 -2.763 2.984
H -3.469 2.246 -1.143
H -3.793 0.632 -0.445
H -2.943 1.845 0.519

## C[C@H]1CCC[C@](O)(N(C)C)C[C@@]2(OC(F)(F)F)CNN[C@@H]12, C13H24F3N3O2

Rotational constants (GHz): 0.385, 0.345, 0.221

45
C[C@H]1CCC[C@](O)(N(C)C)C[C@@]2(OC(F)(F)F)CNN[C@@H]12
C 0.091 1.403 -2.984
C 1.034 0.334 -2.430
C 2.217 0.939 -1.673
C 1.924 1.660 -0.363
C 1.570 0.742 0.819
C 0.120 0.869 1.283
O -0.144 2.257 1.564
N -0.152 0.025 2.438
C -1.325 0.429 3.199
C 0.945 -0.244 3.349
C -0.876 0.559 0.158
C -0.724 -0.734 -0.642
O -0.389 -1.862 0.237
C -1.305 -2.483 0.975
F -1.920 -3.472 0.291
F -0.708 -3.053 2.012
F -2.287 -1.700 1.433
C -1.982 -1.046 -1.456
N -1.588 -2.056 -2.421
N -0.245 -1.719 -2.792
C 0.380 -0.872 -1.735
H -0.776 0.967 -3.482
H 0.622 2.002 -3.724
H -0.274 2.088 -2.223
H 1.491 -0.143 -3.305
H 2.947 0.147 -1.484
H 2.702 1.646 -2.352
H 1.142 2.407 -0.498
H 2.819 2.225 -0.100
H 2.207 1.006 1.663
H 1.784 -0.303 0.587
H 0.447 2.530 2.271
H -2.147 0.696 2.544
H -1.642 -0.409 3.819
H -1.129 1.289 3.852
H 1.758 -0.762 2.848
H 0.570 -0.904 4.130
H 1.347 0.653 3.845
H -1.876 0.572 0.589
H -0.848 1.387 -0.544
H -2.270 -0.132 -1.980
H -2.825 -1.375 -0.855
H -1.537 -2.951 -1.953
H -0.330 -1.163 -3.633
H 1.185 -1.448 -1.278

## C#C[C@H]1C(=O)NC(=O)[C@H]1c1ccc(N)cc1, C12H10N2O2

Rotational constants (GHz): 0.896, 0.384, 0.326

26
C#C[C@H]1C(=O)NC(=O)[C@H]1c1ccc(N)cc1
C 0.125 -1.804 -2.761
C 0.934 -1.518 -1.917
C 1.909 -1.186 -0.892
C 2.793 0.016 -1.241
O 3.220 0.336 -2.316
N 3.066 0.651 -0.042
C 2.365 0.160 1.049
O 2.521 0.514 2.187
C 1.359 -0.858 0.518
C -0.024 -0.255 0.547
C -0.370 0.822 -0.271
C -1.638 1.377 -0.220
C -2.602 0.870 0.656
N -3.897 1.386 0.661
C -2.258 -0.204 1.477
C -0.985 -0.753 1.420
H -0.593 -2.048 -3.504
H 2.612 -2.019 -0.798
H 3.721 1.413 0.030
H 1.378 -1.732 1.166
H 0.348 1.236 -0.968
H -1.890 2.205 -0.870
H -3.966 2.338 0.342
H -4.395 1.253 1.525
H -2.994 -0.615 2.156
H -0.738 -1.584 2.067

## Clc1ccc(C#CCOc2ccccc2)cc1, C15H11ClO

Rotational constants (GHz): 0.952, 0.152, 0.136

28
Clc1ccc(C#CCOc2ccccc2)cc1
Cl -3.648 5.370 0.115
C -2.765 3.935 0.506
C -2.853 3.407 1.787
C -2.147 2.254 2.095
C -1.358 1.624 1.128
C -0.635 0.432 1.439
C -0.019 -0.581 1.675
C 0.749 -1.801 1.932
O 1.961 -1.852 1.202
C 1.877 -2.040 -0.149
C 3.100 -2.080 -0.819
C 3.130 -2.278 -2.189
C 1.945 -2.438 -2.907
C 0.735 -2.396 -2.232
C 0.687 -2.195 -0.853
C -1.283 2.173 -0.156
C -1.984 3.329 -0.470
H -3.465 3.897 2.531
H -2.205 1.834 3.089
H 1.046 -1.839 2.977
H 0.139 -2.683 1.719
H 4.007 -1.956 -0.247
H 4.081 -2.309 -2.701
H 1.970 -2.593 -3.975
H -0.192 -2.516 -2.775
H -0.270 -2.146 -0.357
H -0.673 1.690 -0.905
H -1.930 3.758 -1.459

## c1cc2cnncc2nc1NCc1nnon1, C9H7N7O

Rotational constants (GHz): 0.903, 0.306, 0.261

24
c1cc2cnncc2nc1NCc1nnon1
C -0.311 -2.059 -0.048
C 0.872 -2.321 0.571
C 1.842 -1.289 0.641
C 3.114 -1.402 1.245
N 3.996 -0.433 1.301
N 3.689 0.774 0.749
C 2.525 0.949 0.172
C 1.528 -0.053 0.073
N 0.346 0.222 -0.539
C -0.530 -0.757 -0.597
N -1.712 -0.512 -1.252
C -2.057 0.842 -1.614
C -2.268 1.724 -0.423
N -2.913 1.295 0.721
N -2.937 2.262 1.521
O -2.314 3.340 0.912
N -1.897 2.961 -0.323
H -1.082 -2.812 -0.135
H 1.076 -3.292 1.001
H 3.418 -2.336 1.703
H 2.336 1.929 -0.247
H -2.479 -1.114 -1.006
H -2.972 0.807 -2.204
H -1.268 1.274 -2.223

## OCC[C@H]1O[C@H]1c1ccc(Cl)cc1, C10H11ClO2

Rotational constants (GHz): 1.540, 0.331, 0.297

24
OCC[C@H]1O[C@H]1c1ccc(Cl)cc1
O -2.981 1.056 0.590
C -2.965 -0.274 1.073
C -1.620 -0.953 0.843
C -1.394 -1.247 -0.611
O -1.452 -0.127 -1.520
C -0.208 -0.813 -1.370
C 0.921 -0.065 -0.763
C 0.751 1.198 -0.200
C 1.827 1.866 0.373
C 3.076 1.261 0.381
Cl 4.419 2.089 1.093
C 3.269 0.006 -0.181
C 2.188 -0.648 -0.756
H -2.670 1.031 -0.320
H -3.765 -0.865 0.613
H -3.171 -0.213 2.140
H -0.830 -0.317 1.242
H -1.594 -1.901 1.386
H -1.924 -2.113 -0.997
H 0.060 -1.411 -2.235
H -0.225 1.661 -0.212
H 1.701 2.846 0.806
H 4.251 -0.444 -0.171
H 2.334 -1.622 -1.205